## Computed electron affinities of radicals (gas phase, 298.15 K, machine-learned potential, ±0.5 kcal/mol)

{"radical": "CS[CH]C(=O)N(C)CC(C)=O", "anion": "CS[CH-]C(=O)N(C)CC(C)=O", "electron_affinity_kcal_per_mol": 40.1}
{"radical": "CSCC(=O)N(C)[CH]C(C)=O", "anion": "CSCC(=O)N(C)[CH-]C(C)=O", "electron_affinity_kcal_per_mol": 49.4}
{"radical": "[CH2]C(=O)CN(C)C(=O)CSC", "anion": "[CH2-]C(=O)CN(C)C(=O)CSC", "electron_affinity_kcal_per_mol": 53.5}